Calculated tautomeric equilibria (isolated molecules, 298.15 K, machine-learned potential, ±0.4 kcal/mol):

tautomer A,tautomer B,ΔH (A to B) (kcal/mol),ΔG (A to B) (kcal/mol)
O=CC1COC(Cl)C1,OC=C1COC(Cl)C1,7.9,7.7
CC(=O)C=CN(C)C,C=C(O)C=CN(C)C,13.8,14.9
Nc1cc([N+](=O)[O-])on1,N=c1cc([N+](=O)[O-])o[nH]1,20.7,20.7
CC(=O)Nc1cscn1,C=C(O)Nc1cscn1,25.5,26.0
CC(=O)Nc1cscn1,CC(O)=Nc1cscn1,7.2,8.1
CC#CNC(=S)NC,CC#CN=C(S)NC,6.8,6.6
CC#CNC(=S)NC,CC#CNC(S)=NC,13.6,13.1
CSc1ncc(S)cn1,CSC1=NCC(=S)C=N1,25.0,25.5
O=CCC(O)F,OC=CC(O)F,9.8,9.4
N#CCNC(=O)OCF,N#CCN=C(O)OCF,17.9,18.2
O=CC1CC(F)CO1,OC=C1CC(F)CO1,4.7,5.0
COC(=O)NC[N+](=O)[O-],COC(=O)NC=[N+]([O-])O,10.7,10.3
COC(=O)NC[N+](=O)[O-],COC(O)=NC=[N+]([O-])O,22.5,23.6
COC(=O)NC[N+](=O)[O-],COC(O)=NC[N+](=O)[O-],18.9,19.9
CC(=O)Oc1cnco1,C=C(O)Oc1cnco1,27.2,27.4
CNc1c[nH]nn1,CNc1cnn[nH]1,1.8,1.8
CNc1c[nH]nn1,CN=c1cn[nH][nH]1,20.1,20.3
CNc1c[nH]nn1,CNc1cn[nH]n1,-3.8,-3.9